**Conformers of O/N=C(\C=N\O)c1cccc(C(F)(F)F)c1, calculated (gas phase, atoms numbered as in the SMILES, hydrogens last, ±0.1 kcal/mol)**

| conformer | shape | energy above the lowest (kcal/mol) |
| --- | --- | --- |
| 1 | H17-O1-N2-C3 177°; N2-C3-C4-N5 167°; C4-N5-O6-H19 180°; N2-C3-C7-C8 -37°; C10-C11-C12-F13 149° | 0.00 |
| 2 | H17-O1-N2-C3 -178°; N2-C3-C4-N5 -167°; C4-N5-O6-H19 -180°; N2-C3-C7-C8 36°; C10-C11-C12-F13 117° | 0.01 |
| 3 | H17-O1-N2-C3 -178°; N2-C3-C4-N5 -168°; C4-N5-O6-H19 -179°; N2-C3-C7-C8 -141°; C10-C11-C12-F13 -80° | 0.15 |
| 4 | H17-O1-N2-C3 177°; N2-C3-C4-N5 167°; C4-N5-O6-H19 178°; N2-C3-C7-C8 140°; C10-C11-C12-F13 -55° | 0.16 |
| 5 | H17-O1-N2-C3 -178°; N2-C3-C4-N5 -168°; C4-N5-O6-H19 -179°; N2-C3-C7-C8 -139°; C10-C11-C12-F13 -104° | 0.17 |